Tautomeric equilibria (calculated, isolated molecules, 298.15 K, from a machine-learned potential, ±1 kJ/mol)

tautomer A,tautomer B,ΔH (A to B) (kJ/mol),ΔG (A to B) (kJ/mol)
C=C(O)CN,CC(O)C=N,-12,-13
C=C(O)CN,CC(=O)CN,-44,-51
C=C(O)CN,CC(O)=CN,-18,-19
C=CC(C=O)C1CC1,C=CC(=CO)C1CC1,3,9
O=C(O)CNBr,OC(O)=CNBr,80,80